## Conformers (computed, isolated molecules, atoms numbered as in the SMILES, hydrogens last, ±0.4 kJ/mol)

### O=S(=O)(N/C=N\O)c1oncc1/C=N/O

conformer	shape	energy above the lowest (kJ/mol)
1	O1-S2-N4-C5 -30°; S2-N4-C5-N6 -169°; C5-N6-O7-H18 180°; O1-S2-C8-O9 50°; C11-C12-C13-N14 1°	0.00
2	O1-S2-N4-C5 -169°; S2-N4-C5-N6 -165°; C5-N6-O7-H18 -180°; O1-S2-C8-O9 -50°; C11-C12-C13-N14 -2°	0.42
3	O1-S2-N4-C5 -35°; S2-N4-C5-N6 -163°; C5-N6-O7-H18 180°; O1-S2-C8-O9 176°; C11-C12-C13-N14 -2°	0.43
4	O1-S2-N4-C5 169°; S2-N4-C5-N6 164°; C5-N6-O7-H18 -180°; O1-S2-C8-O9 47°; C11-C12-C13-N14 3°	0.47

### O=S(=O)(N/C=N\O)c1oncc1/C=N\O

conformer	shape	energy above the lowest (kJ/mol)
1	O1-S2-N4-C5 -32°; S2-N4-C5-N6 -167°; C5-N6-O7-H18 180°; O1-S2-C8-O9 49°; C11-C12-C13-N14 3°	0.00
2	O1-S2-N4-C5 -165°; S2-N4-C5-N6 -170°; C5-N6-O7-H18 -180°; O1-S2-C8-O9 -177°; C11-C12-C13-N14 2°	0.00
3	O1-S2-N4-C5 31°; S2-N4-C5-N6 162°; C5-N6-O7-H18 180°; O1-S2-C8-O9 -24°; C11-C12-C13-N14 -122°; hydrogen bond N4-H···O15 2.18 Å	10.17

### CC[C@H](C=O)CCl

conformer	shape	energy above the lowest (kJ/mol)
1	C1-C2-C3-C4 69°; C2-C3-C4-O5 -125°; C2-C3-C6-Cl7 -60°	0.00
2	C1-C2-C3-C4 -177°; C2-C3-C4-O5 13°; C2-C3-C6-Cl7 61°	2.89
3	C1-C2-C3-C4 -67°; C2-C3-C4-O5 99°; C2-C3-C6-Cl7 180°	4.00
4	C1-C2-C3-C4 68°; C2-C3-C4-O5 -106°; C2-C3-C6-Cl7 -164°	4.99
5	C1-C2-C3-C4 -63°; C2-C3-C4-O5 139°; C2-C3-C6-Cl7 62°	5.60

### CS[C@]1(F)CN[C@]2(C(=O)O)CCN[C@]2(OC(F)(F)F)C1

conformer	shape	energy above the lowest (kJ/mol)
1	C1-S2-C3-F4 52°; N6-C7-C8-O9 -114°; C7-C8-O10-H27 -179°; N13-C14-O15-C16 -30°; C14-O15-C16-F17 -165°; S2 on C3 axial; F4 on C3 equatorial; C8 on C7 axial; C11 on C7 equatorial; N13 on C14 axial; O15 on C14 equatorial	0.00
2	C1-S2-C3-F4 -49°; N6-C7-C8-O9 36°; C7-C8-O10-H27 -176°; N13-C14-O15-C16 -79°; C14-O15-C16-F17 -80°	5.85
3	C1-S2-C3-F4 -63°; N6-C7-C8-O9 -114°; C7-C8-O10-H27 -180°; N13-C14-O15-C16 -78°; C14-O15-C16-F17 39°; S2 on C3 axial; F4 on C3 equatorial; C8 on C7 axial; C11 on C7 equatorial; N13 on C14 axial; O15 on C14 equatorial	6.22
4	C1-S2-C3-F4 141°; N6-C7-C8-O9 -113°; C7-C8-O10-H27 -179°; N13-C14-O15-C16 -78°; C14-O15-C16-F17 -78°; S2 on C3 axial; F4 on C3 equatorial; C8 on C7 axial; C11 on C7 equatorial; N13 on C14 axial; O15 on C14 equatorial	22.08

### C#CC[C@@H]1CC[C@@H](C(C)C)CC1

conformer	shape	energy above the lowest (kJ/mol)
1	C2-C3-C4-C5 -63°; C6-C7-C8-C9 -58°; C3 on C4 equatorial; C8 on C7 equatorial	0.00
2	C2-C3-C4-C5 -62°; C6-C7-C8-C9 57°; C3 on C4 equatorial; C8 on C7 equatorial	0.25
3	C2-C3-C4-C5 -174°; C6-C7-C8-C9 -66°; C3 on C4 equatorial; C8 on C7 equatorial	0.27
4	C2-C3-C4-C5 62°; C6-C7-C8-C9 -57°; C3 on C4 equatorial; C8 on C7 equatorial	0.79
5	C2-C3-C4-C5 62°; C6-C7-C8-C9 67°; C3 on C4 equatorial; C8 on C7 equatorial	0.98

### Cc1nnc(N(O)[C@](C)(CC(C)C)[C@H](/C=C(/N)Cl)CN)s1

conformer	shape	energy above the lowest (kJ/mol)
1	N4-C5-N6-O7 -172°; C5-N6-O7-H25 -115°; C5-N6-C8-C9 -167°; N6-C8-C10-C11 66°; C8-C10-C11-C12 -52°	0.00
2	N4-C5-N6-O7 164°; C5-N6-O7-H25 -82°; C5-N6-C8-C9 -67°; N6-C8-C10-C11 54°; C8-C10-C11-C12 102°	1.70
3	N4-C5-N6-O7 -7°; C5-N6-O7-H25 7°; C5-N6-C8-C9 -42°; N6-C8-C10-C11 61°; C8-C10-C11-C12 -137°; hydrogen bond O7-H···N4 1.83 Å	3.46
4	N4-C5-N6-O7 -9°; C5-N6-O7-H25 6°; C5-N6-C8-C9 -66°; N6-C8-C10-C11 71°; C8-C10-C11-C12 174°; hydrogen bond O7-H···N4 1.83 Å	4.31
5	N4-C5-N6-O7 167°; C5-N6-O7-H25 -107°; C5-N6-C8-C9 58°; N6-C8-C10-C11 179°; C8-C10-C11-C12 142°	5.41